Calculated positions (Å), relaxed molecules. Atoms in the order of the SMILES, hydrogens last

C1: at (1.009, -0.425, 3.221)
C2: at (-0.194, -0.277, 2.671)
C3: at (-0.683, -0.952, 1.422)
N4: at (-1.541, -0.057, 0.664)
C5: at (-0.936, 1.087, 0.137)
C6: at (-1.159, 1.594, -1.080)
C7: at (-0.576, 2.890, -1.536)
N8: at (0.190, 2.691, -2.769)
N9: at (0.423, -1.498, 0.653)
C10: at (0.155, -2.331, -0.392)
C11: at (1.335, -2.718, -1.248)
O12: at (-0.967, -2.761, -0.598)
H13: at (1.765, -1.068, 2.793)
H14: at (1.258, 0.082, 4.141)
H15: at (-0.934, 0.354, 3.145)
H16: at (-1.313, -1.798, 1.698)
H17: at (-2.051, -0.581, -0.034)
H18: at (-0.279, 1.604, 0.830)
H19: at (-1.795, 1.064, -1.781)
H20: at (-1.375, 3.597, -1.769)
H21: at (0.008, 3.326, -0.717)
H22: at (0.984, 2.091, -2.584)
H23: at (0.554, 3.571, -3.107)
H24: at (1.288, -0.987, 0.643)
H25: at (2.231, -2.145, -1.021)
H26: at (1.539, -3.775, -1.090)
H27: at (1.065, -2.581, -2.293)

SMILES: C=C[C@@H](N/C=C/CN)NC(C)=O


C1: at (2.344, 3.392, -1.374)
S2: at (0.906, 2.565, -2.064)
O3: at (1.318, 2.086, -3.410)
C4: at (0.985, 1.170, -0.978)
C5: at (-0.089, 0.650, -0.361)
C6: at (0.041, -0.565, 0.469)
C7: at (-0.805, -0.775, 1.562)
C8: at (-0.671, -1.890, 2.376)
C9: at (0.304, -2.852, 2.105)
N10: at (0.476, -3.948, 2.947)
C11: at (1.140, -2.663, 1.001)
C12: at (1.008, -1.539, 0.202)
C13: at (-1.440, 1.286, -0.457)
C14: at (-2.089, 1.485, -1.800)
C15: at (-2.625, 0.449, -0.854)
H16: at (3.196, 2.717, -1.429)
H17: at (2.136, 3.680, -0.345)
H18: at (2.524, 4.272, -1.986)
H19: at (1.968, 0.719, -0.900)
H20: at (-1.577, -0.053, 1.784)
H21: at (-1.327, -2.019, 3.227)
H22: at (-0.348, -4.219, 3.456)
H23: at (0.922, -4.740, 2.515)
H24: at (1.890, -3.407, 0.766)
H25: at (1.650, -1.433, -0.662)
H26: at (-1.634, 2.059, 0.277)
H27: at (-2.656, 2.389, -1.952)
H28: at (-1.547, 1.135, -2.666)
H29: at (-2.432, -0.587, -1.090)
H30: at (-3.568, 0.639, -0.362)

SMILES: C[S@@](=O)/C=C(/c1ccc(N)cc1)C1CC1